Calculated bond dissociation enthalpies (isolated molecules, 298.15 K, ±0.6 kcal/mol)

C#Cc1cccc(N)c1C#C:

| bond | radicals formed | bond dissociation enthalpy (kcal/mol) |
| --- | --- | --- |
| C-C | [C]#C + C#Cc1[c]cccc1N | 140.1 |
| C-N | C#Cc1[c]cccc1C#C + amino radical ([NH2]) | 107.9 |
| C-C | C#Cc1[c]c(N)ccc1 + [C]#C | 143.1 |
| C-H | [C]#Cc1cccc(N)c1C#C + hydrogen atom ([H]) | 130.5 |
| C-H | C#Cc1[c]ccc(N)c1C#C + hydrogen atom ([H]) | 115.1 |
| C-H | C#Cc1c[c]cc(N)c1C#C + hydrogen atom ([H]) | 112.9 |
| C-H | C#Cc1cc[c]c(N)c1C#C + hydrogen atom ([H]) | 113.6 |
| N-H | C#Cc1cccc([NH])c1C#C + hydrogen atom ([H]) | 92.1 |
| C-H | [C]#Cc1c(N)cccc1C#C + hydrogen atom ([H]) | 125.0 |

C#Cc1cccc(NC(C)=O)c1N:

| bond | radicals formed | bond dissociation enthalpy (kcal/mol) |
| --- | --- | --- |
| C-C | [C]#C + CC(=O)Nc1ccc[c]c1N | 141.9 |
| C-N | C#Cc1ccc[c]c1N + CC([NH])=O | 111.1 |
| C-N | C#Cc1cccc([NH])c1N + acetyl radical (C[C]=O) | 77.1 |
| C-C | C#Cc1cccc(N[C]=O)c1N + methyl radical ([CH3]) | 89.3 |
| C-N | C#Cc1[c]c(NC(C)=O)ccc1 + amino radical ([NH2]) | 108.6 |
| C-H | [C]#Cc1cccc(NC(C)=O)c1N + hydrogen atom ([H]) | 125.3 |
| C-H | C#Cc1[c]ccc(NC(C)=O)c1N + hydrogen atom ([H]) | 114.0 |
| C-H | C#Cc1c[c]cc(NC(C)=O)c1N + hydrogen atom ([H]) | 114.1 |
| C-H | C#Cc1cc[c]c(NC(C)=O)c1N + hydrogen atom ([H]) | 113.1 |
| N-H | C#Cc1cccc([N]C(C)=O)c1N + hydrogen atom ([H]) | 90.2 |
| C-H | C#Cc1cccc(NC([CH2])=O)c1N + hydrogen atom ([H]) | 98.1 |
| N-H | C#Cc1cccc(NC(C)=O)c1[NH] + hydrogen atom ([H]) | 85.1 |

C=Cc1c(C(=O)O)cccc1N(C)C:

| bond | radicals formed | bond dissociation enthalpy (kcal/mol) |
| --- | --- | --- |
| C-C | vinyl radical ([CH]=C) + CN(C)c1[c]c(C(=O)O)ccc1 | 108.0 |
| C-C | C=Cc1[c]cccc1N(C)C + O=[C]O | 100.3 |
| C-O | C=Cc1c([C]=O)cccc1N(C)C + hydroxyl radical ([OH]) | 104.7 |
| C-N | C=Cc1[c]cccc1C(=O)O + C[N]C | 90.5 |
| C-N | C=Cc1c([N]C)cccc1C(=O)O + methyl radical ([CH3]) | 69.0 |
| C-H | [CH]=Cc1c(C(=O)O)cccc1N(C)C + hydrogen atom ([H]) | 111.3 |
| C-H | C=[C]c1c(C(=O)O)cccc1N(C)C + hydrogen atom ([H]) | 98.3 |
| O-H | C=Cc1c(C([O])=O)cccc1N(C)C + hydrogen atom ([H]) | 107.1 |
| C-H | C=Cc1c(C(=O)O)[c]ccc1N(C)C + hydrogen atom ([H]) | 114.2 |
| C-H | C=Cc1c(C(=O)O)c[c]cc1N(C)C + hydrogen atom ([H]) | 112.7 |
| C-H | C=Cc1c(N(C)C)[c]ccc1C(=O)O + hydrogen atom ([H]) | 111.9 |
| C-H | [CH2]N(C)c1cccc(C(=O)O)c1C=C + hydrogen atom ([H]) | 91.8 |